**Bond dissociation enthalpies, calculated (isolated molecules, 298.15 K, ±3 kJ/mol)**

O=S(=O)(NC12CCNC1CNCN2)c1ccccc1

bond: radicals formed, bond dissociation enthalpy (kJ/mol)
C-H: O=S(=O)(NC12CCNC1CNCN2)c1[c]cccc1 + [H] (hydrogen atom), 477.6
C-H: O=S(=O)(NC12CCNC1CNCN2)c1c[c]ccc1 + [H] (hydrogen atom), 473.0
C-H: O=S(=O)(NC12CCNC1CNCN2)c1cc[c]cc1 + [H] (hydrogen atom), 471.2
N-H: O=S(=O)([N]C12CCNC1CNCN2)c1ccccc1 + [H] (hydrogen atom), 432.6
N-H: O=S(=O)(NC12CCNC1CNC[N]2)c1ccccc1 + [H] (hydrogen atom), 411.8
C-H: O=S(=O)(NC12[CH]CNC1CNCN2)c1ccccc1 + [H] (hydrogen atom), 410.4
N-H: O=S(=O)(NC12CCNC1C[N]CN2)c1ccccc1 + [H] (hydrogen atom), 405.9
N-H: O=S(=O)(NC12CC[N]C1CNCN2)c1ccccc1 + [H] (hydrogen atom), 387.4
C-H: O=S(=O)(NC12CCN[C]1CNCN2)c1ccccc1 + [H] (hydrogen atom), 384.2
C-H: O=S(=O)(NC12CCNC1CN[CH]N2)c1ccccc1 + [H] (hydrogen atom), 382.9
C-H: O=S(=O)(NC12CCNC1[CH]NCN2)c1ccccc1 + [H] (hydrogen atom), 380.9
C-H: O=S(=O)(NC12C[CH]NC1CNCN2)c1ccccc1 + [H] (hydrogen atom), 379.2
C-N: [NH]S(=O)(=O)c1ccccc1 + C1NCC2NCC[C]2N1, 368.3
C-S: O=[S](=O)NC12CCNC1CNCN2 + [c]1ccccc1 (phenyl radical), 352.7
N-S: O=[S](=O)c1ccccc1 + [NH]C12CCNC1CNCN2, 306.6

O=S(=O)(NC1CC2CCCCC2C1)C(Cl)Cc1cnccn1

C-H: O=S(=O)(NC1CC2CCCCC2C1)C(Cl)Cc1cn[c]cn1 + [H] (hydrogen atom), 451.7
C-H: O=S(=O)(NC1CC2CCCCC2C1)C(Cl)Cc1[c]nccn1 + [H] (hydrogen atom), 450.6
C-H: O=S(=O)(NC1CC2CCCCC2C1)C(Cl)Cc1cnc[c]n1 + [H] (hydrogen atom), 450.0
N-H: O=S(=O)([N]C1CC2CCCCC2C1)C(Cl)Cc1cnccn1 + [H] (hydrogen atom), 424.1
C-C: [CH2]C(Cl)S(=O)(=O)NC1CC2CCCCC2C1 + [c]1cnccn1, 422.9
C-H: O=S(=O)(NC1CC2C[CH]CCC2C1)C(Cl)Cc1cnccn1 + [H] (hydrogen atom), 417.5
C-H: O=S(=O)(NC1CC2[CH]CCCC2C1)C(Cl)Cc1cnccn1 + [H] (hydrogen atom), 417.4
C-H: O=S(=O)(NC1[CH]C2CCCCC2C1)C(Cl)Cc1cnccn1 + [H] (hydrogen atom), 410.5
C-H: O=S(=O)(NC1CC2CCCCC2C1)[C](Cl)Cc1cnccn1 + [H] (hydrogen atom), 403.7
C-H: O=S(=O)(N[C]1CC2CCCCC2C1)C(Cl)Cc1cnccn1 + [H] (hydrogen atom), 396.3
C-H: O=S(=O)(NC1C[C]2CCCCC2C1)C(Cl)Cc1cnccn1 + [H] (hydrogen atom), 396.3
C-N: [NH]S(=O)(=O)C(Cl)Cc1cnccn1 + [CH]1CC2CCCCC2C1, 377.7
C-H: O=S(=O)(NC1CC2CCCCC2C1)C(Cl)[CH]c1cnccn1 + [H] (hydrogen atom), 372.4
C-Cl: O=S(=O)([CH]Cc1cnccn1)NC1CC2CCCCC2C1 + [Cl] (chlorine atom), 343.6
C-C: O=S(=O)([CH]Cl)NC1CC2CCCCC2C1 + [CH2]c1cnccn1, 330.9
N-S: O=[S](=O)C(Cl)Cc1cnccn1 + [NH]C1CC2CCCCC2C1, 322.7
C-S: O=[S](=O)NC1CC2CCCCC2C1 + Cl[CH]Cc1cnccn1, 293.0

O=S(=O)(NC1CCC(F)CN1)c1cnsn1

C-H: O=S(=O)(NC1CCC(F)CN1)c1[c]nsn1 + [H] (hydrogen atom), 484.8
C-F: O=S(=O)(NC1CC[CH]CN1)c1cnsn1 + [F] (fluorine atom), 482.4
N-H: O=S(=O)([N]C1CCC(F)CN1)c1cnsn1 + [H] (hydrogen atom), 442.1
C-H: O=S(=O)(NC1[CH]CC(F)CN1)c1cnsn1 + [H] (hydrogen atom), 422.2
C-H: O=S(=O)(NC1C[CH]C(F)CN1)c1cnsn1 + [H] (hydrogen atom), 421.0
C-H: O=S(=O)(NC1CC[C](F)CN1)c1cnsn1 + [H] (hydrogen atom), 415.6
N-H: O=S(=O)(NC1CCC(F)C[N]1)c1cnsn1 + [H] (hydrogen atom), 402.1
C-H: O=S(=O)(NC1CCC(F)[CH]N1)c1cnsn1 + [H] (hydrogen atom), 378.6
C-H: O=S(=O)(N[C]1CCC(F)CN1)c1cnsn1 + [H] (hydrogen atom), 377.3
C-N: [NH]S(=O)(=O)c1cnsn1 + FC1CC[CH]NC1, 372.5
C-S: O=[S](=O)NC1CCC(F)CN1 + [c]1cnsn1, 346.7
N-S: O=[S](=O)c1cnsn1 + [NH]C1CCC(F)CN1, 330.8

O=S(=O)(NC1CCC2CCCNC21)c1cnnc2ccccc12

C-H: O=S(=O)(NC1CCC2CCCNC21)c1cnnc2[c]cccc12 + [H] (hydrogen atom), 483.5
C-H: O=S(=O)(NC1CCC2CCCNC21)c1cnnc2c[c]ccc12 + [H] (hydrogen atom), 474.0
C-H: O=S(=O)(NC1CCC2CCCNC21)c1cnnc2ccc[c]c12 + [H] (hydrogen atom), 473.6
C-H: O=S(=O)(NC1CCC2CCCNC21)c1cnnc2cc[c]cc12 + [H] (hydrogen atom), 473.1
C-H: O=S(=O)(NC1CCC2CCCNC21)c1[c]nnc2ccccc12 + [H] (hydrogen atom), 471.8
N-H: O=S(=O)([N]C1CCC2CCCNC21)c1cnnc2ccccc12 + [H] (hydrogen atom), 429.1
C-H: O=S(=O)(NC1CCC2C[CH]CNC21)c1cnnc2ccccc12 + [H] (hydrogen atom), 418.8
C-H: O=S(=O)(NC1CCC2[CH]CCNC21)c1cnnc2ccccc12 + [H] (hydrogen atom), 413.2
C-H: O=S(=O)(NC1[CH]CC2CCCNC21)c1cnnc2ccccc12 + [H] (hydrogen atom), 406.6
C-H: O=S(=O)(NC1C[CH]C2CCCNC21)c1cnnc2ccccc12 + [H] (hydrogen atom), 406.5
C-H: O=S(=O)(NC1CC[C]2CCCNC21)c1cnnc2ccccc12 + [H] (hydrogen atom), 403.6
C-H: O=S(=O)(N[C]1CCC2CCCNC12)c1cnnc2ccccc12 + [H] (hydrogen atom), 397.7
C-H: O=S(=O)(NC1CCC2CCCN[C]21)c1cnnc2ccccc12 + [H] (hydrogen atom), 397.3
C-H: O=S(=O)(NC1CCC2CC[CH]NC21)c1cnnc2ccccc12 + [H] (hydrogen atom), 396.4
C-N: [NH]S(=O)(=O)c1cnnc2ccccc12 + [CH]1CCC2CCCNC12, 393.2
N-H: O=S(=O)(NC1CCC2CCC[N]C21)c1cnnc2ccccc12 + [H] (hydrogen atom), 390.2
C-S: O=[S](=O)NC1CCC2CCCNC21 + [c]1cnnc2ccccc12, 345.7
N-S: O=[S](=O)c1cnnc2ccccc12 + [NH]C1CCC2CCCNC12, 328.9

O=S(=O)(NC1CCCCC1)c1n[nH]cc1CO

C-H: O=S(=O)(NC1CCCCC1)c1n[nH][c]c1CO + [H] (hydrogen atom), 499.4
C-C: O=S(=O)(NC1CCCCC1)c1[c]c[nH]n1 + [CH2]O, 464.8
N-H: O=S(=O)(NC1CCCCC1)C1=N[N]C=C1CO + [H] (hydrogen atom), 454.5
O-H: [O]Cc1c[nH]nc1S(=O)(=O)NC1CCCCC1 + [H] (hydrogen atom), 446.7
N-H: O=S(=O)([N]C1CCCCC1)c1n[nH]cc1CO + [H] (hydrogen atom), 428.3
C-H: O=S(=O)(NC1[CH]CCCC1)c1n[nH]cc1CO + [H] (hydrogen atom), 415.4
C-H: O=S(=O)(NC1CC[CH]CC1)c1n[nH]cc1CO + [H] (hydrogen atom), 414.7
C-H: O=S(=O)(NC1C[CH]CCC1)c1n[nH]cc1CO + [H] (hydrogen atom), 409.8
C-H: O=S(=O)(N[C]1CCCCC1)c1n[nH]cc1CO + [H] (hydrogen atom), 402.9
C-N: [NH]S(=O)(=O)c1n[nH]cc1CO + [CH]1CCCCC1, 390.3
C-S: O=[S](=O)NC1CCCCC1 + OCc1[c]n[nH]c1, 375.6
C-H: O=S(=O)(NC1CCCCC1)c1n[nH]cc1[CH]O + [H] (hydrogen atom), 364.2
C-O: [CH2]c1c[nH]nc1S(=O)(=O)NC1CCCCC1 + [OH] (hydroxyl radical), 363.4
N-S: O=[S](=O)c1n[nH]cc1CO + [NH]C1CCCCC1, 325.3

O=S(=O)(NC1CCCCCN1)c1c[nH]nn1

C-H: O=S(=O)(NC1CCCCCN1)c1[c][nH]nn1 + [H] (hydrogen atom), 516.9
N-H: O=S(=O)(NC1CCCCCN1)C1=C[N]N=N1 + [H] (hydrogen atom), 453.0
N-H: O=S(=O)([N]C1CCCCCN1)c1c[nH]nn1 + [H] (hydrogen atom), 441.0
C-H: O=S(=O)(NC1C[CH]CCCN1)c1c[nH]nn1 + [H] (hydrogen atom), 407.2
C-H: O=S(=O)(NC1CC[CH]CCN1)c1c[nH]nn1 + [H] (hydrogen atom), 404.9
C-H: O=S(=O)(NC1CCC[CH]CN1)c1c[nH]nn1 + [H] (hydrogen atom), 403.2
C-H: O=S(=O)(NC1[CH]CCCCN1)c1c[nH]nn1 + [H] (hydrogen atom), 400.0
N-H: O=S(=O)(NC1CCCCC[N]1)c1c[nH]nn1 + [H] (hydrogen atom), 395.6
C-H: O=S(=O)(NC1CCCC[CH]N1)c1c[nH]nn1 + [H] (hydrogen atom), 379.6
C-S: O=[S](=O)NC1CCCCCN1 + [c]1c[nH]nn1, 373.6
C-H: O=S(=O)(N[C]1CCCCCN1)c1c[nH]nn1 + [H] (hydrogen atom), 373.5
C-N: [NH]S(=O)(=O)c1c[nH]nn1 + [CH]1CCCCCN1, 361.4
N-S: O=[S](=O)c1c[nH]nn1 + [NH]C1CCCCCN1, 329.3